# Electron affinities of radicals, calculated (gas phase, 298.15 K, from a machine-learned potential, ±0.4 kcal/mol)

| radical | anion | electron affinity (kcal/mol) |
| --- | --- | --- |
| [CH2]C(=O)[SiH2]C | [CH2-]C(=O)[SiH2]C | 50.7 |
| C[SiH2]C([NH])=O | C[SiH2]C([NH-])=O | 64.6 |